**Electron affinities of radicals, calculated (gas phase, 298.15 K, from a machine-learned potential, ±0.5 kcal/mol)**

radical	anion	electron affinity (kcal/mol)
CC(=O)OC1CCN([S])CC1	CC(=O)OC1CCN([S-])CC1	34.6
[CH2]C(=O)OC1CCN(S)CC1	[CH2-]C(=O)OC1CCN(S)CC1	45.7
[O]CCSc1ncns1	[O-]CCSc1ncns1	57.6
[O]P(=O)(O)C=CCO	O=P([O-])(O)C=CCO	106.1